**Calculated isomers of C9H15N5S (gas phase, 298.15 K, ±1 kJ/mol)**

isomer: enthalpy above the lowest of these (kJ/mol)
CS[C@H]1CNC[C@H](Nc2nccnn2)C1: 0
CS[C@H]1CNC[C@@H](Nc2nccnn2)C1: 6